Torsional profiles (computed, gas phase, the rest relaxed at each angle, atoms numbered as in the SMILES, hydrogens last, ±0.4 kJ/mol):

O=C1CCC[C@@H]1c1ccc(C(F)(F)F)cc1

C9-C10-C11-F12 angle (degrees): energy (kJ/mol)
0: 0.5
30: 0.2
60: 0.1
90: 0.3
120: 0.2
150: 0.1
180: 0.1
210: 0.3
240: 0.5
270: 0.1
300: 0.0
330: 0.0

O=C(S)CCl

O1-C2-C4-Cl5 angle (degrees): energy (kJ/mol)
0: 6.0
30: 6.8
60: 8.5
90: 7.0
120: 5.1
150: 1.4
180: 0.0
210: 1.4
240: 5.1
270: 7.0
300: 8.5
330: 6.8